# Computed electron affinities of radicals (gas phase, 298.15 K, machine-learned potential, ±0.02 eV)

| radical | anion | electron affinity (eV) |
| --- | --- | --- |
| C[C](CO)C(C)=O | CC(=O)[C-](C)CO | 1.904 |
| CC(=O)[CH]C(CO)CCN | CC(=O)[CH-]C(CO)CCN | 2.172 |
| CC#CCC(C[O])SC | CC#CCC(C[O-])SC | 2.215 |
| CC(=O)[CH]C(C)CO | CC(=O)[CH-]C(C)CO | 2.238 |
| CC(=O)CC(C)C[O] | CC(=O)CC(C)C[O-] | 2.239 |
| CC(=O)[CH]C(CO)CC(C)=O | CC(=O)[CH-]C(CO)CC(C)=O | 2.253 |
| [CH2]C(=O)C(C)CO | [CH2-]C(=O)C(C)CO | 2.322 |
| CC#CCC(C[O])c1cccs1 | CC#CCC(C[O-])c1cccs1 | 2.388 |
| [CH2]C(=O)CC(C)CO | [CH2-]C(=O)CC(C)CO | 2.390 |
| CC(=O)C(C)C[O] | CC(=O)C(C)C[O-] | 2.392 |
| [CH2]C(=O)CC(CO)CCN | [CH2-]C(=O)CC(CO)CCN | 2.412 |
| CC(=O)CC(C[O])CCN | CC(=O)CC(C[O-])CCN | 2.516 |
| [CH2]C(=O)CC(CO)CC(C)=O | [CH2-]C(=O)CC(CO)CC(C)=O | 2.668 |
| CC(=O)CC(C[O])c1ccc(C#N)cc1 | CC(=O)CC(C[O-])c1ccc(C#N)cc1 | 2.714 |
| CC(=O)[CH]C(CO)c1ccc(C#N)cc1 | CC(=O)[CH-]C(CO)c1ccc(C#N)cc1 | 2.788 |
| [CH2]C(=O)CC(CO)c1ccc(C#N)cc1 | [CH2-]C(=O)CC(CO)c1ccc(C#N)cc1 | 2.798 |
| [CH2]C(=O)CC(CO)[N+](=O)[O-] | [CH2-]C(=O)CC(CO)[N+](=O)[O-] | 2.842 |
| CC(=O)[CH]C(CO)[N+](=O)[O-] | CC(=O)[CH-]C(CO)[N+](=O)[O-] | 2.902 |
| CC(=O)CC(C[O])[N+](=O)[O-] | CC(=O)CC(C[O-])[N+](=O)[O-] | 2.989 |